A distorted molecule, computed positions (Å) and forces (eV/Å, ±0.009). Atoms in the order of the SMILES, hydrogens last

FCC1=C[C@@H]2CC[C@H]1C2

Energy above the relaxed shape: 9.121 eV

20
positions, forces
F 2.402 1.689 -0.978 -1.247 0.142 -1.254
C 2.355 0.453 -0.312 5.043 0.372 0.321
C 1.018 -0.038 0.048 1.525 -3.944 -2.140
C 0.510 -1.425 -0.395 -4.142 20.759 16.368
C -0.755 -1.279 0.030 -8.242 -1.417 4.723
C -1.679 -0.337 -0.834 0.163 3.930 15.266
C -1.082 1.052 -0.468 -2.238 -1.907 7.661
C -0.015 0.748 0.739 0.819 -2.914 -0.734
C -0.691 -0.404 1.442 3.412 -4.151 -1.742
H 2.969 -0.349 -1.020 -1.563 1.972 1.981
H 3.156 0.957 0.554 -2.302 -2.797 -1.229
H 0.844 -1.905 -0.939 10.368 -14.473 -16.228
H -1.341 -2.176 0.297 0.329 -0.101 -0.486
H -2.714 -0.323 -0.765 -1.858 -0.549 1.163
H -1.514 -0.448 -1.657 3.526 -2.535 -16.530
H -1.621 1.681 0.292 -1.040 -0.136 -1.853
H -0.662 1.574 -1.162 2.370 3.136 -4.209
H 0.304 1.366 1.550 0.306 1.715 -0.539
H -1.649 -0.142 1.638 -2.996 0.359 1.729
H 0.001 -1.108 2.274 -2.234 2.538 -2.268